Bond lengths and angles, computed (gas phase, atoms numbered as in the SMILES, hydrogens last)

O=C(O)COc1[nH]ncc1Br

bond,length (Å)
O1=C2,1.201
C2-O3,1.341
C2-C4,1.513
C4-O5,1.411
O5-C6,1.351
C6:N7,1.349
N7:N8,1.344
N8:C9,1.329
C9:C10,1.406
C10-Br11,1.861
C10:C6,1.376

angle,value (degrees)
O1-C2-O3,123.9
O1-C2-C4,125.8
O3-C2-C4,110.3
C2-C4-O5,111.9
C4-O5-C6,114.8
O5-C6-N7,122.8
O5-C6-C10,130.7
N7-C6-C10,106.5
C6-N7-N8,112.6
N7-N8-C9,104.9
N8-C9-C10,111.2
C9-C10-Br11,129.1
C9-C10-C6,104.8
Br11-C10-C6,126.0

CC(=O)N[C@@H]1CCC[C@@H](CO)O1

bond,length (Å)
C1-C2,1.507
C2=O3,1.215
C2-N4,1.372
N4-C5,1.436
C5-C6,1.523
C6-C7,1.526
C7-C8,1.525
C8-C9,1.518
C9-C10,1.511
C10-O11,1.411
C9-O12,1.430
O12-C5,1.424

angle,value (degrees)
C1-C2-O3,122.7
C1-C2-N4,116.6
O3-C2-N4,120.6
C2-N4-C5,126.2
N4-C5-C6,110.2
N4-C5-O12,113.2
C6-C5-O12,110.3
C5-C6-C7,111.2
C6-C7-C8,109.8
C7-C8-C9,110.3
C8-C9-C10,112.7
C8-C9-O12,110.8
C10-C9-O12,105.3
C9-C10-O11,112.0